**Calculated bond lengths and angles of CS[C@@](N)(C#N)Cc1ccco1 (isolated molecules, atoms numbered as in the SMILES, hydrogens last)**

| bond | length (Å) |
| --- | --- |
| C1-S2 | 1.801 |
| S2-C3 | 1.837 |
| C3-N4 | 1.446 |
| C3-C5 | 1.471 |
| C5#N6 | 1.157 |
| C3-C7 | 1.543 |
| C7-C8 | 1.483 |
| C8:C9 | 1.359 |
| C9:C10 | 1.433 |
| C10:C11 | 1.354 |
| C11:O12 | 1.359 |
| O12:C8 | 1.363 |

| angle | value (degrees) |
| --- | --- |
| C1-S2-C3 | 102.0 |
| S2-C3-N4 | 109.2 |
| S2-C3-C5 | 108.1 |
| S2-C3-C7 | 113.0 |
| N4-C3-C5 | 109.2 |
| N4-C3-C7 | 109.3 |
| C5-C3-C7 | 107.9 |
| C3-C5-N6 | 176.6 |
| C3-C7-C8 | 113.1 |
| C7-C8-C9 | 133.4 |
| C7-C8-O12 | 116.6 |
| C9-C8-O12 | 110.0 |
| C8-C9-C10 | 106.4 |
| C9-C10-C11 | 105.9 |